# Computed enthalpies of isomers (gas phase, 298.15 K)

## C10H14ClN3OS (±1.1 kJ/mol)

isomer,relative enthalpy (kJ/mol)
CN[C@](C)(O)c1ncc2c(n1)[C@@](S)(Cl)CC2,0
CN[C@](C)(O)c1ncc2c(n1)[C@](S)(Cl)CC2,1

## C10H20N2O (±1 kJ/mol)

isomer,relative enthalpy (kJ/mol)
CN(C)[C@H]1CCC(=O)[C@H](N(C)C)C1,0
CN(C)[C@H]1CCC(=O)[C@@H](N(C)C)C1,5

## C14H22O3 (±1.1 kJ/mol)

isomer,relative enthalpy (kJ/mol)
COC(=O)[C@H]1CC[C@H]2[C@H](C1)C[C@H]1OCC[C@]12C,0
COC(=O)[C@H]1CC[C@H]2[C@H](C1)C[C@@H]1OCC[C@]21C,5
COC(=O)[C@H]1CC[C@H]2[C@@H](C1)C[C@H]1OCC[C@@]12C,75
COC(=O)[C@H]1CC[C@H]2[C@H](C1)C[C@@H]1OCC[C@@]21C,96

## C13H18N2O3S2 (±4 kJ/mol)

isomer,relative enthalpy (kJ/mol)
CO[C@H]1NCS[C@H](S)[C@H]1OC(=O)c1ccccc1CN,0
C=C(NC(=O)[C@H]1CC[C@H](CCO)C1)c1nsc(O)c1S,9
O=S(=O)(N[C@]12COCC[C@@H]1CCSC2)c1ccncc1,31
C=Cc1c(S(C)(=O)=O)nsc1N[C@H]1CCO[C@H]2CC[C@@H]12,189

## C11H17NO2 (±3 kJ/mol)

isomer,relative enthalpy (kJ/mol)
COC(C)(Cc1ccc(N)cc1)OC,0
COC(CN)(OC)c1ccc(C)cc1,18
CN(C)COCOCc1ccccc1,70
C=C[C@@H](C[C@@H](C=C)C1CCC1)[N+](=O)[O-],385

## C6H7N3S (±1.9 kJ/mol)

isomer,relative enthalpy (kJ/mol)
CN(C)c1nc(C#N)cs1,0
CN(C)c1csc(C#N)n1,22
c1nnc2c(n1)CCCS2,40
c1nnnc2c1CSCC2,112

## C7H10N2O (±0.8 kJ/mol)

isomer,relative enthalpy (kJ/mol)
C=C(CN)CO/C=C/C#N,0
C=C(CN)CO/C=C\C#N,4

## C15H26N2OS (±1.2 kJ/mol)

isomer,relative enthalpy (kJ/mol)
O=C(N[C@H]1CCCS1)[C@@]12CCCCC[C@@H]1CNCC2,0
O=C(N[C@H]1CCCS1)[C@@]12CCCCC[C@H]1CNCC2,9
O=C(N[C@H]1CCCS1)[C@]12CCCCC[C@H]1CNCC2,9
O=C(N[C@H]1CCCS1)[C@]12CCCCC[C@@H]1CNCC2,12